Distorted molecules, calculated positions (Å) and forces (eV/Å, ±0.009). Atoms in the order of the SMILES, hydrogens last

**NCCC(=O)C(=O)CCc1ccccc1**

Energy above the relaxed shape: 4.387 eV

Positions:
N1 2.595 -1.368 -0.469
C2 1.844 -2.364 -1.336
C3 0.598 -1.650 -1.719
C4 -0.464 -1.521 -0.670
O5 -0.429 -1.926 0.490
C6 -1.793 -0.544 -1.087
O7 -1.898 -0.327 -2.320
C8 -2.647 -0.127 -0.114
C9 -2.349 1.208 0.207
C10 -0.919 1.571 0.717
C11 0.031 1.837 -0.196
C12 1.300 1.913 0.179
C13 1.713 1.613 1.506
C14 0.621 1.321 2.578
C15 -0.539 1.240 2.021
H16 2.048 -1.195 0.434
H17 3.463 -1.848 -0.224
H18 1.351 -3.325 -0.768
H19 2.468 -2.504 -2.064
H20 0.794 -0.609 -2.251
H21 0.026 -2.211 -2.551
H22 -2.472 -0.839 0.738
H23 -3.828 -0.293 -0.327
H24 -2.589 1.876 -0.585
H25 -3.036 1.723 1.085
H26 -0.308 2.083 -1.260
H27 2.155 2.277 -0.554
H28 2.748 1.782 1.807
H29 0.972 1.208 3.505
H30 -1.425 1.025 2.746

Forces:
N1 -0.980 -1.241 1.176
C2 -4.474 0.882 6.951
C3 -1.654 1.138 -3.519
C4 -1.226 1.993 1.879
O5 0.193 0.087 -1.813
C6 4.316 -3.354 -7.566
O7 0.124 -0.199 2.897
C8 -5.734 -3.506 4.011
C9 -0.336 6.678 4.916
C10 -1.908 -2.515 -0.301
C11 -2.647 1.180 -3.578
C12 6.525 0.720 1.048
C13 -2.392 0.521 1.257
C14 6.766 1.453 -6.084
C15 -7.163 -0.367 1.663
H16 1.129 -0.437 -1.628
H17 -0.231 0.415 0.341
H18 2.086 1.689 -1.230
H19 3.030 -1.624 -4.401
H20 -0.441 -1.913 1.390
H21 0.835 0.630 0.945
H22 -0.089 0.814 -0.278
H23 2.808 0.515 -0.115
H24 0.055 0.386 -1.075
H25 1.154 -1.814 -1.880
H26 0.707 -0.436 1.503
H27 -1.965 -1.004 1.479
H28 -0.328 -0.253 -0.127
H29 0.539 -0.629 3.488
H30 1.304 0.191 -1.350

**CC(=O)CCN(C)C(=O)CB(O)O**

Energy above the relaxed shape: 4.254 eV

Positions:
C1 -2.510 2.368 -1.832
C2 -2.024 1.743 -0.623
O3 -1.707 2.467 0.311
C4 -1.945 0.275 -0.310
C5 -1.455 -0.227 1.012
N6 -0.009 -0.230 0.904
C7 0.587 0.896 1.771
C8 0.701 -0.918 0.101
O9 0.130 -1.863 -0.529
C10 2.258 -0.952 0.289
B11 3.048 -2.242 -0.288
O12 2.304 -3.145 -1.146
O13 4.276 -2.247 -0.260
H14 -3.394 1.923 -2.132
H15 -1.898 1.923 -2.615
H16 -2.465 3.404 -1.886
H17 -1.574 -0.178 -1.203
H18 -3.252 0.103 -0.494
H19 -1.845 -1.277 1.066
H20 -1.869 0.465 1.801
H21 1.541 1.326 1.333
H22 -0.175 1.753 1.710
H23 0.764 0.470 2.825
H24 2.416 -0.757 1.438
H25 2.470 0.020 -0.274
H26 1.317 -2.937 -1.066
H27 4.546 -1.587 0.122

Forces:
C1 1.516 -2.407 -1.744
C2 1.044 0.648 3.921
O3 0.243 0.857 0.270
C4 -5.714 0.590 -2.981
C5 -1.123 -0.671 -1.259
N6 -0.243 5.338 4.421
C7 -0.236 0.229 -0.335
C8 1.347 -6.058 -0.872
O9 0.343 1.448 -0.282
C10 -1.501 2.051 1.059
B11 -10.014 -0.785 -3.408
O12 0.683 1.423 2.140
O13 2.712 -10.888 -5.564
H14 -2.407 -0.340 -0.276
H15 0.567 0.364 -0.437
H16 -0.062 1.569 0.333
H17 0.511 -1.086 -0.174
H18 3.412 -0.152 0.815
H19 0.511 0.924 0.445
H20 0.979 -1.071 -0.570
H21 -1.128 -0.900 0.583
H22 1.155 -1.407 0.523
H23 -0.304 0.921 -1.568
H24 0.032 -0.232 -2.196
H25 0.857 -1.158 0.773
H26 1.548 0.090 0.054
H27 5.268 10.702 6.330